**Conformers, calculated (gas phase, atoms numbered as in the SMILES, hydrogens last, machine-learned potential, ±0.1 kcal/mol)**

**NN[C@H]1CC[C@]2(C(N)=O)[C@@H](C(F)F)CN[C@H]12**

conformer	shape	energy above the lowest (kcal/mol)
1	H17-N1-N2-C3 80°; N1-N2-C3-C4 62°; C5-C6-C7-N8 88°; C6-C7-N8-H25 -5°; C6-C10-C11-F12 57°	0.00
2	H17-N1-N2-C3 -32°; N1-N2-C3-C4 169°; C5-C6-C7-N8 74°; C6-C7-N8-H25 -168°; C6-C10-C11-F12 87°	1.95
3	H17-N1-N2-C3 87°; N1-N2-C3-C4 73°; C5-C6-C7-N8 -18°; C6-C7-N8-H25 -16°; C6-C10-C11-F12 178°	2.29
4	H17-N1-N2-C3 -85°; N1-N2-C3-C4 76°; C5-C6-C7-N8 18°; C6-C7-N8-H25 176°; C6-C10-C11-F12 -171°	2.38
5	H17-N1-N2-C3 -30°; N1-N2-C3-C4 173°; C5-C6-C7-N8 -1°; C6-C7-N8-H25 -176°; C6-C10-C11-F12 -172°	3.05

**NN[C@H]1CC[C@@]2(C(N)=O)[C@H](C(F)F)CN[C@H]12**

conformer	shape	energy above the lowest (kcal/mol)
1	H17-N1-N2-C3 161°; N1-N2-C3-C4 -177°; C5-C6-C7-N8 -154°; C6-C7-N8-H25 17°; C6-C10-C11-F12 68°; hydrogen bond N8-H···N15 1.94 Å	0.00
2	H17-N1-N2-C3 86°; N1-N2-C3-C4 62°; C5-C6-C7-N8 -153°; C6-C7-N8-H25 176°; C6-C10-C11-F12 68°; hydrogen bond N8-H···N15 1.96 Å	1.69
3	H17-N1-N2-C3 78°; N1-N2-C3-C4 174°; C5-C6-C7-N8 48°; C6-C7-N8-H25 13°; C6-C10-C11-F12 179°; hydrogen bond N15-H···O9 2.14 Å	2.03
4	H17-N1-N2-C3 157°; N1-N2-C3-C4 67°; C5-C6-C7-N8 -152°; C6-C7-N8-H25 175°; C6-C10-C11-F12 68°; hydrogen bond N8-H···N15 1.96 Å	2.33
5	H17-N1-N2-C3 -97°; N1-N2-C3-C4 179°; C5-C6-C7-N8 -153°; C6-C7-N8-H25 17°; C6-C10-C11-F12 69°; hydrogen bond N8-H···N15 1.99 Å	2.52

**NN[C@H]1CC[C@]2(CC[C@H]3CCOC3)CCCC[C@H]2C1**

conformer	shape	energy above the lowest (kcal/mol)
1	H20-N1-N2-C3 30°; N1-N2-C3-C4 72°; C5-C6-C7-C8 -55°; C6-C7-C8-C9 -177°; C7-C8-C9-C10 -57°; N2 on C3 equatorial; C7 on C6 axial; C14 on C6 equatorial; C17 on C18 equatorial; C5 on C6 equatorial; C7 on C6 axial; C19 on C18 equatorial	0.00
2	H20-N1-N2-C3 88°; N1-N2-C3-C4 70°; C5-C6-C7-C8 -59°; C6-C7-C8-C9 179°; C7-C8-C9-C10 67°; N2 on C3 equatorial; C7 on C6 axial; C14 on C6 equatorial; C17 on C18 equatorial; C5 on C6 equatorial; C7 on C6 axial; C19 on C18 equatorial	0.11
3	H20-N1-N2-C3 86°; N1-N2-C3-C4 59°; C5-C6-C7-C8 -68°; C6-C7-C8-C9 174°; C7-C8-C9-C10 -63°; N2 on C3 equatorial; C7 on C6 axial; C14 on C6 equatorial; C17 on C18 equatorial; C5 on C6 equatorial; C7 on C6 axial; C19 on C18 equatorial	1.03
4	H20-N1-N2-C3 -153°; N1-N2-C3-C4 177°; C5-C6-C7-C8 -84°; C6-C7-C8-C9 67°; C7-C8-C9-C10 59°; N2 on C3 equatorial; C7 on C6 axial; C14 on C6 equatorial; C17 on C18 equatorial; C5 on C6 equatorial; C7 on C6 axial; C19 on C18 equatorial	2.40
5	H20-N1-N2-C3 -155°; N1-N2-C3-C4 71°; C5-C6-C7-C8 -73°; C6-C7-C8-C9 73°; C7-C8-C9-C10 141°; N2 on C3 equatorial; C7 on C6 axial; C14 on C6 equatorial; C17 on C18 equatorial; C5 on C6 equatorial; C7 on C6 axial; C19 on C18 equatorial	4.64

**NN[C@H]1CC[C@]2(CC[C@@H]3CCOC3)CCCC[C@H]2C1**

conformer	shape	energy above the lowest (kcal/mol)
1	H20-N1-N2-C3 -30°; N1-N2-C3-C4 167°; C5-C6-C7-C8 -59°; C6-C7-C8-C9 -178°; C7-C8-C9-C10 -174°; N2 on C3 equatorial; C7 on C6 axial; C14 on C6 equatorial; C17 on C18 equatorial; C5 on C6 equatorial; C7 on C6 axial; C19 on C18 equatorial	0.00
2	H20-N1-N2-C3 -155°; N1-N2-C3-C4 71°; C5-C6-C7-C8 -58°; C6-C7-C8-C9 -179°; C7-C8-C9-C10 180°; N2 on C3 equatorial; C7 on C6 axial; C14 on C6 equatorial; C17 on C18 equatorial; C5 on C6 equatorial; C7 on C6 axial; C19 on C18 equatorial	0.39
3	H20-N1-N2-C3 32°; N1-N2-C3-C4 175°; C5-C6-C7-C8 -65°; C6-C7-C8-C9 177°; C7-C8-C9-C10 -66°; N2 on C3 equatorial; C7 on C6 axial; C14 on C6 equatorial; C17 on C18 equatorial; C5 on C6 equatorial; C7 on C6 axial; C19 on C18 equatorial	0.74
4	H20-N1-N2-C3 154°; N1-N2-C3-C4 166°; C5-C6-C7-C8 -66°; C6-C7-C8-C9 178°; C7-C8-C9-C10 -177°; N2 on C3 equatorial; C7 on C6 axial; C14 on C6 equatorial; C17 on C18 equatorial; C5 on C6 equatorial; C7 on C6 axial; C19 on C18 equatorial	0.90
5	H20-N1-N2-C3 -32°; N1-N2-C3-C4 60°; C5-C6-C7-C8 -65°; C6-C7-C8-C9 178°; C7-C8-C9-C10 61°; N2 on C3 equatorial; C7 on C6 axial; C14 on C6 equatorial; C17 on C18 equatorial; C5 on C6 equatorial; C7 on C6 axial; C19 on C18 equatorial	1.33